Conformers of CN(C)c1ccc2cc(C=O)oc2c1, computed (gas phase, atoms numbered as in the SMILES, hydrogens last, ±0.4 kJ/mol)

{"conformer": "1", "shape": "C1-N2-C4-C5 21°; C8-C9-C10-O11 0°", "delta_e_kj_per_mol": 0.00}
{"conformer": "2", "shape": "C1-N2-C4-C5 19°; C8-C9-C10-O11 -180°", "delta_e_kj_per_mol": 0.64}